Conformers, computed (isolated molecules, atoms numbered as in the SMILES, hydrogens last, from a machine-learned potential, ±0.004 eV)

CC(=O)O/C=N\C(=O)C[S@](C)=O:

conformer: shape | energy above the lowest (eV)
1: C1-C2-O4-C5 170°; C2-O4-C5-N6 -161°; C5-N6-C7-O8 -86°; N6-C7-C9-S10 -100°; C7-C9-S10-C11 -174° | 0.000
2: C1-C2-O4-C5 179°; C2-O4-C5-N6 -177°; C5-N6-C7-O8 -105°; N6-C7-C9-S10 -124°; C7-C9-S10-C11 -83° | 0.051
3: C1-C2-O4-C5 179°; C2-O4-C5-N6 179°; C5-N6-C7-O8 -96°; N6-C7-C9-S10 -149°; C7-C9-S10-C11 -79° | 0.062
4: C1-C2-O4-C5 179°; C2-O4-C5-N6 177°; C5-N6-C7-O8 -90°; N6-C7-C9-S10 -170°; C7-C9-S10-C11 -74° | 0.063
5: C1-C2-O4-C5 167°; C2-O4-C5-N6 -157°; C5-N6-C7-O8 -76°; N6-C7-C9-S10 -46°; C7-C9-S10-C11 82° | 0.065

CC(=O)OCC(=O)/N=C/[C@H]1CO1:

1: C1-C2-O4-C5 175°; C2-O4-C5-C6 -68°; O4-C5-C6-O7 -13°; C5-C6-N8-C9 -127°; N8-C9-C10-C11 147° | 0.000
2: C1-C2-O4-C5 174°; C2-O4-C5-C6 -70°; O4-C5-C6-O7 -10°; C5-C6-N8-C9 -132°; N8-C9-C10-C11 146° | 0.001
3: C1-C2-O4-C5 -176°; C2-O4-C5-C6 67°; O4-C5-C6-O7 17°; C5-C6-N8-C9 131°; N8-C9-C10-C11 143° | 0.003
4: C1-C2-O4-C5 -173°; C2-O4-C5-C6 77°; O4-C5-C6-O7 -5°; C5-C6-N8-C9 -141°; N8-C9-C10-C11 145° | 0.033
5: C1-C2-O4-C5 -176°; C2-O4-C5-C6 65°; O4-C5-C6-O7 22°; C5-C6-N8-C9 121°; N8-C9-C10-C11 -49° | 0.099

CC(=O)OCC(=O)/N=C\[C@H]1CO1:

1: C1-C2-O4-C5 175°; C2-O4-C5-C6 -67°; O4-C5-C6-O7 -17°; C5-C6-N8-C9 -111°; N8-C9-C10-C11 142° | 0.000
2: C1-C2-O4-C5 -180°; C2-O4-C5-C6 68°; O4-C5-C6-O7 -171°; C5-C6-N8-C9 -120°; N8-C9-C10-C11 140° | 0.029
3: C1-C2-O4-C5 -173°; C2-O4-C5-C6 76°; O4-C5-C6-O7 -2°; C5-C6-N8-C9 -102°; N8-C9-C10-C11 -52° | 0.047
4: C1-C2-O4-C5 177°; C2-O4-C5-C6 -92°; O4-C5-C6-O7 -172°; C5-C6-N8-C9 -98°; N8-C9-C10-C11 -53° | 0.071

CC(=O)OCC(=O)/N=C\Cc1ccccc1:

1: C1-C2-O4-C5 174°; C2-O4-C5-C6 -68°; O4-C5-C6-O7 -14°; C5-C6-N8-C9 -113°; N8-C9-C10-C11 -113° | 0.000
2: C1-C2-O4-C5 180°; C2-O4-C5-C6 68°; O4-C5-C6-O7 -170°; C5-C6-N8-C9 -122°; N8-C9-C10-C11 -116° | 0.031
3: C1-C2-O4-C5 -178°; C2-O4-C5-C6 68°; O4-C5-C6-O7 -166°; C5-C6-N8-C9 -127°; N8-C9-C10-C11 144° | 0.040

CC(=O)OCC(=O)/N=C/OC(F)(F)F:

1: C1-C2-O4-C5 174°; C2-O4-C5-C6 -69°; O4-C5-C6-O7 -11°; C5-C6-N8-C9 -138°; N8-C9-O10-C11 2° | 0.000
2: C1-C2-O4-C5 -179°; C2-O4-C5-C6 64°; O4-C5-C6-O7 -164°; C5-C6-N8-C9 -127°; N8-C9-O10-C11 -2° | 0.004
3: C1-C2-O4-C5 175°; C2-O4-C5-C6 -68°; O4-C5-C6-O7 -13°; C5-C6-N8-C9 -135°; N8-C9-O10-C11 -177° | 0.027
4: C1-C2-O4-C5 180°; C2-O4-C5-C6 63°; O4-C5-C6-O7 -161°; C5-C6-N8-C9 -122°; N8-C9-O10-C11 -175° | 0.040

CC(=O)OCC(=O)/N=C/S(C)(=O)=O:

1: C1-C2-O4-C5 -177°; C2-O4-C5-C6 66°; O4-C5-C6-O7 -164°; C5-C6-N8-C9 -109°; N8-C9-S10-C11 16° | 0.000
2: C1-C2-O4-C5 178°; C2-O4-C5-C6 -61°; O4-C5-C6-O7 -33°; C5-C6-N8-C9 -105°; N8-C9-S10-C11 8° | 0.047
3: C1-C2-O4-C5 -174°; C2-O4-C5-C6 76°; O4-C5-C6-O7 -2°; C5-C6-N8-C9 -135°; N8-C9-S10-C11 8° | 0.094
4: C1-C2-O4-C5 179°; C2-O4-C5-C6 173°; O4-C5-C6-O7 -9°; C5-C6-N8-C9 -140°; N8-C9-S10-C11 5° | 0.175